## Conformers, computed (gas phase, atoms numbered as in the SMILES, hydrogens last, ±0.4 kJ/mol)

### C=C[C@H](O/C=C\CCl)c1ccc(C(F)(F)F)cc1

conformer: shape, relative energy (kJ/mol)
1: C1-C2-C3-O4 129°; C2-C3-O4-C5 168°; C3-O4-C5-C6 155°; C5-C6-C7-Cl8 -105°; C2-C3-C9-C10 -90°, 0.00
2: C1-C2-C3-O4 -124°; C2-C3-O4-C5 170°; C3-O4-C5-C6 161°; C5-C6-C7-Cl8 -100°; C2-C3-C9-C10 95°, 0.62
3: C1-C2-C3-O4 -124°; C2-C3-O4-C5 169°; C3-O4-C5-C6 161°; C5-C6-C7-Cl8 -100°; C2-C3-C9-C10 -79°, 0.77
4: C1-C2-C3-O4 -121°; C2-C3-O4-C5 73°; C3-O4-C5-C6 -174°; C5-C6-C7-Cl8 -94°; C2-C3-C9-C10 -46°, 3.42
5: C1-C2-C3-O4 -122°; C2-C3-O4-C5 71°; C3-O4-C5-C6 -177°; C5-C6-C7-Cl8 -101°; C2-C3-C9-C10 -51°, 3.58

### C=C[C@H](O/C=C/CCl)c1ccc(C)cc1

1: C1-C2-C3-O4 -123°; C2-C3-O4-C5 165°; C3-O4-C5-C6 4°; C5-C6-C7-Cl8 114°; C2-C3-C9-C10 82°, 0.00
2: C1-C2-C3-O4 -124°; C2-C3-O4-C5 167°; C3-O4-C5-C6 1°; C5-C6-C7-Cl8 -113°; C2-C3-C9-C10 -92°, 0.33
3: C1-C2-C3-O4 5°; C2-C3-O4-C5 82°; C3-O4-C5-C6 -9°; C5-C6-C7-Cl8 -112°; C2-C3-C9-C10 55°, 3.51
4: C1-C2-C3-O4 133°; C2-C3-O4-C5 170°; C3-O4-C5-C6 -174°; C5-C6-C7-Cl8 -112°; C2-C3-C9-C10 -100°, 4.12
5: C1-C2-C3-O4 -1°; C2-C3-O4-C5 167°; C3-O4-C5-C6 2°; C5-C6-C7-Cl8 0°; C2-C3-C9-C10 -95°, 7.28

### C=C[C@H](O/C=C/CF)C(=O)OC

1: C1-C2-C3-O4 2°; C2-C3-O4-C5 172°; C3-O4-C5-C6 -1°; C5-C6-C7-F8 -110°; C2-C3-C9-O10 -83°, 0.00
2: C1-C2-C3-O4 -132°; C2-C3-O4-C5 173°; C3-O4-C5-C6 -1°; C5-C6-C7-F8 113°; C2-C3-C9-O10 84°, 1.27
3: C1-C2-C3-O4 0°; C2-C3-O4-C5 168°; C3-O4-C5-C6 176°; C5-C6-C7-F8 -112°; C2-C3-C9-O10 -73°, 9.18
4: C1-C2-C3-O4 -14°; C2-C3-O4-C5 -73°; C3-O4-C5-C6 5°; C5-C6-C7-F8 -112°; C2-C3-C9-O10 -15°, 10.97
5: C1-C2-C3-O4 -132°; C2-C3-O4-C5 175°; C3-O4-C5-C6 169°; C5-C6-C7-F8 -112°; C2-C3-C9-O10 -106°, 11.46

### C=C[C@H](O/C=C/CF)C(F)(F)F

1: C1-C2-C3-O4 -134°; C2-C3-O4-C5 81°; C3-O4-C5-C6 -4°; C5-C6-C7-F8 -113°; C2-C3-C9-F10 58°, 0.00
2: C1-C2-C3-O4 -4°; C2-C3-O4-C5 150°; C3-O4-C5-C6 171°; C5-C6-C7-F8 -113°; C2-C3-C9-F10 61°, 3.77
3: C1-C2-C3-O4 -4°; C2-C3-O4-C5 141°; C3-O4-C5-C6 11°; C5-C6-C7-F8 112°; C2-C3-C9-F10 -60°, 4.25
4: C1-C2-C3-O4 -4°; C2-C3-O4-C5 150°; C3-O4-C5-C6 171°; C5-C6-C7-F8 113°; C2-C3-C9-F10 -178°, 4.77
5: C1-C2-C3-O4 -137°; C2-C3-O4-C5 79°; C3-O4-C5-C6 -2°; C5-C6-C7-F8 1°; C2-C3-C9-F10 59°, 6.05